Calculated forces (hartree/bohr, ±0.00018) and positions (bohr), distorted molecules. Atoms in the order of the SMILES, hydrogens last

C=CO[C@H](S)C=C

Energy above the relaxed shape: 0.0057 hartree

Forces:
C1 0.0067 0.0185 0.0185
C2 0.0148 0.0083 0.0452
O3 -0.0204 0.0053 -0.0457
C4 -0.0094 -0.0025 0.0078
S5 0.0069 -0.0034 -0.0038
C6 0.0082 0.0264 0.0061
C7 -0.0155 -0.0299 -0.0216
H8 -0.0054 -0.0016 -0.0134
H9 0.0010 -0.0217 -0.0061
H10 0.0023 -0.0051 -0.0013
H11 -0.0015 -0.0013 -0.0001
H12 0.0005 0.0012 -0.0021
H13 -0.0054 -0.0118 -0.0071
H14 0.0050 0.0164 0.0100
H15 0.0121 0.0012 0.0137

Positions:
C1 2.227 -0.845 4.230
C2 1.381 1.188 3.008
O3 0.247 1.339 0.826
C4 -0.151 -0.896 -0.562
S5 2.695 -2.170 -1.907
C6 -2.134 -0.475 -2.542
C7 -3.118 1.799 -3.085
H8 3.060 -0.599 6.116
H9 2.148 -2.662 3.443
H10 1.477 3.058 3.866
H11 -0.778 -2.362 0.750
H12 2.698 -0.638 -3.907
H13 -2.575 -2.102 -3.626
H14 -2.648 3.431 -2.052
H15 -4.519 1.932 -4.637

C=C[C@H](OC(=O)CC(=O)O)P(C)C

Energy above the relaxed shape: 0.0136 hartree

Forces:
C1 -0.0004 0.0005 0.0000
C2 0.0000 -0.0004 0.0000
C3 0.0000 0.0001 -0.0002
O4 0.0002 0.0001 0.0003
C5 -0.0006 0.0000 -0.0001
O6 0.0002 -0.0002 0.0003
C7 0.0005 0.0007 -0.0001
C8 0.0000 -0.0005 -0.0007
O9 -0.0004 0.0002 0.0003
O10 0.0003 0.0002 0.0003
P11 -0.0017 -0.0006 -0.0003
C12 -0.0002 0.0000 0.0000
C13 -0.1094 -0.0477 0.0098
H14 0.0001 0.0000 0.0000
H15 0.0001 -0.0002 -0.0001
H16 0.0001 0.0000 0.0001
H17 0.0000 0.0000 0.0001
H18 0.0000 -0.0001 0.0001
H19 -0.0001 -0.0002 0.0004
H20 0.0001 -0.0002 -0.0002
H21 0.0001 -0.0001 0.0002
H22 0.0000 0.0000 0.0000
H23 0.0004 0.0003 -0.0001
H24 -0.0017 -0.0010 -0.0001
H25 0.1141 0.0496 -0.0098
H26 -0.0017 -0.0005 0.0001

Positions:
C1 -0.242 -5.982 0.136
C2 -2.112 -4.566 -0.777
C3 -1.980 -1.797 -1.298
O4 0.581 -0.948 -0.909
C5 1.578 0.571 -2.668
O6 0.513 1.307 -4.536
C7 4.275 1.205 -2.005
C8 4.449 2.965 0.227
O9 2.706 3.979 1.269
O10 6.871 3.308 0.914
P11 -4.335 -0.097 0.698
C12 -3.701 3.170 -0.259
C13 -2.663 -0.177 3.732
H14 1.590 -5.186 0.553
H15 -0.525 -7.972 0.480
H16 -3.942 -5.402 -1.161
H17 -2.496 -1.414 -3.258
H18 5.327 -0.508 -1.567
H19 5.163 2.115 -3.622
H20 6.851 4.486 2.309
H21 -4.191 3.416 -2.243
H22 -4.910 4.407 0.859
H23 -1.739 3.711 0.040
H24 -3.760 0.891 5.108
H25 -1.006 0.543 3.605
H26 -2.526 -2.121 4.393